Conformers, calculated (isolated molecules, atoms numbered as in the SMILES, hydrogens last, ±0.1 kcal/mol)

OCC[C@H]1C[C@H](/C=N\O)S[C@@H]2c3cnccc3CC[C@H]2N1:

| conformer | shape | ΔE (kcal/mol) |
| --- | --- | --- |
| 1 | H22-O1-C2-C3 43°; O1-C2-C3-C4 -76°; C2-C3-C4-C5 -82°; C5-C6-C7-N8 86°; C7-N8-O9-H32 178°; hydrogen bond O1-H···N21 2.01 Å | 0.00 |
| 2 | H22-O1-C2-C3 179°; O1-C2-C3-C4 58°; C2-C3-C4-C5 54°; C5-C6-C7-N8 119°; C7-N8-O9-H32 180° | 0.17 |
| 3 | H22-O1-C2-C3 -83°; O1-C2-C3-C4 58°; C2-C3-C4-C5 155°; C5-C6-C7-N8 129°; C7-N8-O9-H32 -180° | 0.23 |
| 4 | H22-O1-C2-C3 -67°; O1-C2-C3-C4 -61°; C2-C3-C4-C5 170°; C5-C6-C7-N8 85°; C7-N8-O9-H32 178° | 0.34 |
| 5 | H22-O1-C2-C3 65°; O1-C2-C3-C4 172°; C2-C3-C4-C5 57°; C5-C6-C7-N8 117°; C7-N8-O9-H32 179° | 1.14 |

OCC[C@H]1C[C@@H](/C=N/O)S[C@H]2c3cnccc3CC[C@@H]2N1:

| conformer | shape | ΔE (kcal/mol) |
| --- | --- | --- |
| 1 | H22-O1-C2-C3 -42°; O1-C2-C3-C4 73°; C2-C3-C4-C5 -179°; C5-C6-C7-N8 8°; C7-N8-O9-H32 -179°; hydrogen bond O1-H···N21 1.96 Å | 0.00 |
| 2 | H22-O1-C2-C3 -43°; O1-C2-C3-C4 73°; C2-C3-C4-C5 -179°; C5-C6-C7-N8 -117°; C7-N8-O9-H32 179°; hydrogen bond O1-H···N21 1.96 Å | 0.42 |
| 3 | H22-O1-C2-C3 -180°; O1-C2-C3-C4 -62°; C2-C3-C4-C5 174°; C5-C6-C7-N8 9°; C7-N8-O9-H32 -180° | 2.08 |
| 4 | H22-O1-C2-C3 180°; O1-C2-C3-C4 -62°; C2-C3-C4-C5 174°; C5-C6-C7-N8 -116°; C7-N8-O9-H32 179° | 2.46 |
| 5 | H22-O1-C2-C3 41°; O1-C2-C3-C4 -74°; C2-C3-C4-C5 -75°; C5-C6-C7-N8 -116°; C7-N8-O9-H32 179°; hydrogen bond O1-H···N21 2.00 Å | 2.91 |